**Enthalpies of homolysis (calculated, isolated molecules, 298.15 K, some bonds left out, ±2 kJ/mol)**

CC(=O)CCC(C)Br:

bond: radicals formed; enthalpy of homolysis (kJ/mol)
C-C: methyl radical ([CH3]) + CC(Br)CC[C]=O; 357.7
C-C: acetyl radical (C[C]=O) + [CH2]CC(C)Br; 356.4
C-C: [CH2]C(C)=O + [CH2]C(C)Br; 349.4
C-C: [CH2]CC(C)=O + C[CH]Br; 378.5
C-C: CC(=O)CC[CH]Br + methyl radical ([CH3]); 377.9
C-Br: C[CH]CCC(C)=O + bromine atom ([Br]); 305.5
C-H: [CH2]C(=O)CCC(C)Br + hydrogen atom ([H]); 403.7
C-H: CC(=O)[CH]CC(C)Br + hydrogen atom ([H]); 388.4
C-H: CC(=O)C[CH]C(C)Br + hydrogen atom ([H]); 409.0
C-H: C[C](Br)CCC(C)=O + hydrogen atom ([H]); 409.7
C-H: [CH2]C(Br)CCC(C)=O + hydrogen atom ([H]); 421.6

CC(=O)CCCC(Br)C(F)(F)F:

C-C: methyl radical ([CH3]) + O=[C]CCCC(Br)C(F)(F)F; 356.9
C-C: acetyl radical (C[C]=O) + [CH2]CCC(Br)C(F)(F)F; 350.5
C-C: [CH2]C(C)=O + [CH2]CC(Br)C(F)(F)F; 355.4
C-C: [CH2]CC(C)=O + [CH2]C(Br)C(F)(F)F; 372.7
C-C: [CH2]CCC(C)=O + FC(F)(F)[CH]Br; 383.1
C-Br: CC(=O)CCC[CH]C(F)(F)F + bromine atom ([Br]); 287.7
C-C: CC(=O)CCC[CH]Br + F[C](F)F; 397.8
C-F: CC(=O)CCCC(Br)[C](F)F + fluorine atom ([F]); 517.9
C-H: [CH2]C(=O)CCCC(Br)C(F)(F)F + hydrogen atom ([H]); 403.3
C-H: CC(=O)[CH]CCC(Br)C(F)(F)F + hydrogen atom ([H]); 386.0
C-H: CC(=O)C[CH]CC(Br)C(F)(F)F + hydrogen atom ([H]); 414.8
C-H: CC(=O)CC[CH]C(Br)C(F)(F)F + hydrogen atom ([H]); 403.5
C-H: CC(=O)CCC[C](Br)C(F)(F)F + hydrogen atom ([H]); 412.7

CC(=O)NCCC(Br)c1ccncc1:

C-C: methyl radical ([CH3]) + O=[C]NCCC(Br)c1ccncc1; 371.3
C-N: acetyl radical (C[C]=O) + [NH]CCC(Br)c1ccncc1; 408.7
C-N: CC([NH])=O + [CH2]CC(Br)c1ccncc1; 405.8
C-C: [CH2]NC(C)=O + [CH2]C(Br)c1ccncc1; 346.6
C-C: [CH2]CNC(C)=O + Br[CH]c1ccncc1; 336.4
C-Br: CC(=O)NCC[CH]c1ccncc1 + bromine atom ([Br]); 245.1
C-C: CC(=O)NCC[CH]Br + [c]1ccncc1; 421.8
C-H: [CH2]C(=O)NCCC(Br)c1ccncc1 + hydrogen atom ([H]); 411.5
N-H: CC(=O)[N]CCC(Br)c1ccncc1 + hydrogen atom ([H]); 449.2
C-H: CC(=O)N[CH]CC(Br)c1ccncc1 + hydrogen atom ([H]); 393.4
C-H: CC(=O)NCC[C](Br)c1ccncc1 + hydrogen atom ([H]); 358.8
C-H: CC(=O)NCCC(Br)c1[c]cncc1 + hydrogen atom ([H]); 473.0
C-H: CC(=O)NCCC(Br)c1c[c]ncc1 + hydrogen atom ([H]); 449.2

CC(Br)CCC(=O)O:

C-C: methyl radical ([CH3]) + O=C(O)CC[CH]Br; 377.9
C-Br: C[CH]CCC(=O)O + bromine atom ([Br]); 302.7
C-C: C[CH]Br + [CH2]CC(=O)O; 377.2
C-C: [CH2]C(C)Br + [CH2]C(=O)O; 356.2
C-C: [CH2]CC(C)Br + O=[C]O; 393.9
C-O: CC(Br)CC[C]=O + hydroxyl radical ([OH]); 460.3
C-H: [CH2]C(Br)CCC(=O)O + hydrogen atom ([H]); 418.1
C-H: C[C](Br)CCC(=O)O + hydrogen atom ([H]); 409.9
C-H: CC(Br)[CH]CC(=O)O + hydrogen atom ([H]); 408.7
C-H: CC(Br)C[CH]C(=O)O + hydrogen atom ([H]); 397.6
O-H: CC(Br)CCC([O])=O + hydrogen atom ([H]); 461.9

CC(Br)CCC(F)(F)F:

C-C: methyl radical ([CH3]) + FC(F)(F)CC[CH]Br; 377.4
C-Br: C[CH]CCC(F)(F)F + bromine atom ([Br]); 297.8
C-C: C[CH]Br + [CH2]CC(F)(F)F; 375.6
C-C: [CH2]C(C)Br + [CH2]C(F)(F)F; 380.5
C-C: [CH2]CC(C)Br + F[C](F)F; 424.9
C-F: CC(Br)CC[C](F)F + fluorine atom ([F]); 533.6
C-H: [CH2]C(Br)CCC(F)(F)F + hydrogen atom ([H]); 418.4
C-H: C[C](Br)CCC(F)(F)F + hydrogen atom ([H]); 408.8
C-H: CC(Br)[CH]CC(F)(F)F + hydrogen atom ([H]); 407.4
C-H: CC(Br)C[CH]C(F)(F)F + hydrogen atom ([H]); 428.7

CC(Br)CCC1CO1:

C-C: methyl radical ([CH3]) + Br[CH]CCC1CO1; 375.9
C-Br: C[CH]CCC1CO1 + bromine atom ([Br]); 300.8
C-C: C[CH]Br + [CH2]CC1CO1; 375.6
C-C: [CH2]C(C)Br + [CH2]C1CO1; 359.1
C-C: [CH2]CC(C)Br + [CH]1CO1; 404.7
C-H: [CH2]C(Br)CCC1CO1 + hydrogen atom ([H]); 418.6
C-H: C[C](Br)CCC1CO1 + hydrogen atom ([H]); 406.9
C-H: CC(Br)[CH]CC1CO1 + hydrogen atom ([H]); 404.4
C-H: CC(Br)C[CH]C1CO1 + hydrogen atom ([H]); 408.9
C-H: CC(Br)CC[C]1CO1 + hydrogen atom ([H]); 428.5
C-H: CC(Br)CCC1[CH]O1 + hydrogen atom ([H]); 435.0